## Computed reaction enthalpies from bond strengths (gas phase, 298.15 K, bond dissociation enthalpies in kcal/mol, ±0.5 kcal/mol)

CCCOC(=O)CC#N + S -> CCCOC(=O)CS + C#N
Broken: C-C in CCCOC(=O)CC#N 113.7, S-H in S 90.9
Formed: C-S in CCCOC(=O)CS 69.4, C-H in C#N 126.3
ΔH = 204.6 - 195.7 = 8.9 kcal/mol

C#CCC1OC1CC + ClCl -> CCCl + C#CCC1OC1Cl
Broken: C-C in C#CCC1OC1CC 96.3, Cl-Cl in ClCl 57.8
Formed: C-Cl in CCCl 84.7, C-Cl in C#CCC1OC1Cl 89.2
ΔH = 154.1 - 173.9 = -19.8 kcal/mol